Electron affinities of radicals, calculated (gas phase, 298.15 K, ±2 kJ/mol):

| radical | anion | electron affinity (kJ/mol) |
| --- | --- | --- |
| [CH2]C(=O)OCC=CC(=O)CS(C)(=O)=O | [CH2-]C(=O)OCC=CC(=O)CS(C)(=O)=O | 226 |
| CC(=O)OCC=CC(=O)[CH]S(C)(=O)=O | CC(=O)OCC=CC(=O)[CH-]S(C)(=O)=O | 327 |
| [CH2]S(=O)(=O)CC(=O)C=CCOC(C)=O | [CH2-]S(=O)(=O)CC(=O)C=CCOC(C)=O | 248 |